Computed geometry and vibrations (isolated molecules, Å, at the energy minimum)

NC[C@H]1CCCCC[C@H](CO[C@H]2CCCCCN2)C1, C16H32N2O

51
NC[C@H]1CCCCC[C@H](CO[C@H]2CCCCCN2)C1
N -0.0179 3.4088 -2.2432
C 0.0546 2.0927 -2.8656
C -1.2430 1.2741 -2.9364
C -0.9886 0.0412 -3.8000
C -2.1889 -0.8344 -4.1509
C -2.8831 -1.5904 -3.0108
C -1.9458 -2.2400 -1.9824
C -1.7371 -1.4611 -0.6822
C -1.0014 -0.1229 -0.7649
C -0.7011 0.3952 0.6319
O 0.0986 -0.5442 1.3209
C 0.5009 -0.1155 2.6075
C 1.0621 -1.3693 3.2711
C 1.8796 -1.1093 4.5335
C 3.3467 -0.7959 4.2458
C 3.6028 0.5451 3.5689
C 2.7950 0.7950 2.2976
N 1.3752 1.0286 2.5211
C -1.7786 0.9599 -1.5354
H -0.7578 3.9573 -2.6626
H -0.2330 3.3324 -1.2588
H 0.8168 1.5172 -2.3339
H 0.4297 2.2293 -3.8818
H -1.9894 1.8974 -3.4454
H -0.2168 -0.5722 -3.3280
H -0.5504 0.3835 -4.7418
H -2.9310 -0.2296 -4.6795
H -1.8374 -1.5767 -4.8723
H -3.4929 -2.3681 -3.4742
H -3.5891 -0.9410 -2.4925
H -0.9771 -2.4529 -2.4441
H -2.3579 -3.2113 -1.7031
H -2.7173 -1.2786 -0.2257
H -1.1861 -2.0969 0.0119
H -0.0307 -0.2911 -1.2413
H -0.1752 1.3521 0.5737
H -1.6408 0.5576 1.1816
H -0.3823 0.2253 3.1635
H 0.2160 -2.0225 3.4874
H 1.6745 -1.8957 2.5359
H 1.8378 -1.9972 5.1659
H 1.4295 -0.2984 5.1154
H 3.9125 -0.8293 5.1791
H 3.7457 -1.5952 3.6142
H 3.3817 1.3565 4.2706
H 4.6668 0.6262 3.3324
H 3.2045 1.6681 1.7866
H 2.8906 -0.0414 1.6028
H 1.2233 1.6633 3.2899
H -1.7639 1.8910 -0.9603
H -2.8301 0.6831 -1.5922

Harmonic vibrations (cm^-1): 15, 24, 43, 63, 73, 115, 124, 144, 172, 188, 197, 212, 243, 251, 260, 268, 285, 302, 323, 338, 347, 388, 415, 437, 451, 476, 509, 518, 527, 537, 566, 599, 688, 738, 767, 787, 801, 835, 841, 842, 853, 868, 882, 889, 910, 912, 951, 972, 989, 997, 1006, 1007, 1031, 1035, 1059, 1063, 1075, 1088, 1105, 1114, 1118, 1131, 1141, 1143, 1147, 1156, 1186, 1196, 1200, 1216, 1227, 1243, 1248, 1254, 1269, 1281, 1284, 1301, 1309, 1314, 1322, 1324, 1337, 1353, 1368, 1369, 1374, 1386, 1387, 1390, 1391, 1394, 1396, 1399, 1404, 1406, 1411, 1420, 1424, 1434, 1480, 1486, 1488, 1490, 1494, 1494, 1497, 1498, 1499, 1507, 1510, 1514, 1521, 1529, 1663, 2953, 2982, 2986, 2996, 3007, 3013, 3014, 3019, 3021, 3022, 3024, 3026, 3033, 3036, 3040, 3042, 3046, 3049, 3058, 3062, 3068, 3068, 3073, 3074, 3077, 3082, 3083, 3091, 3100, 3502, 3571, 3591
Zero-point energy: 1250.4 kJ/mol
Entropy at 298.15 K (vibrations below 60 cm^-1 counted as 60): 597.6 J/(mol K)
Rotational constants (GHz): 0.639, 0.166, 0.142

NC[C@H]1CCCCC[C@@H](CO[C@@H]2CCCCCN2)C1, C16H32N2O

51
NC[C@H]1CCCCC[C@@H](CO[C@@H]2CCCCCN2)C1
N -1.0148 0.0121 2.1612
C 0.1110 -0.7076 2.7603
C 1.3419 -0.6311 1.8592
C 2.5556 -1.2064 2.5925
C 3.9111 -0.6566 2.1598
C 4.2745 -0.8074 0.6822
C 3.6640 0.2365 -0.2766
C 2.6137 -0.2853 -1.2583
C 1.1877 -0.4498 -0.7359
C 0.3542 -1.0168 -1.8879
O -0.9970 -1.2895 -1.5643
C -1.7800 -0.1405 -1.3039
C -3.1316 -0.6673 -0.8531
C -4.0543 0.3943 -0.2632
C -4.2599 1.6585 -1.0998
C -3.0150 2.5434 -1.1620
C -2.0029 2.1298 -2.2408
N -1.8523 0.7014 -2.4774
C 1.0561 -1.3238 0.5097
H -0.8420 1.0088 2.2116
H -1.8620 -0.1568 2.6873
H 0.3712 -0.3332 3.7569
H -0.1807 -1.7546 2.8742
H 1.5276 0.4359 1.6820
H 2.5509 -2.2949 2.4791
H 2.4515 -1.0115 3.6638
H 4.6756 -1.1577 2.7580
H 3.9658 0.4041 2.4250
H 4.0209 -1.8153 0.3434
H 5.3607 -0.7367 0.6082
H 3.2521 1.0717 0.2961
H 4.4753 0.6605 -0.8703
H 2.9573 -1.2484 -1.6524
H 2.5733 0.3934 -2.1148
H 0.8058 0.5482 -0.4905
H 0.7704 -1.9799 -2.1895
H 0.3989 -0.3376 -2.7430
H -1.3244 0.4416 -0.4971
H -2.9623 -1.4485 -0.1111
H -3.6015 -1.1428 -1.7200
H -5.0242 -0.0682 -0.0698
H -3.6588 0.7001 0.7102
H -4.5888 1.3971 -2.1108
H -5.0751 2.2294 -0.6521
H -3.2968 3.5827 -1.3454
H -2.5347 2.5276 -0.1799
H -2.2947 2.5715 -3.1943
H -1.0253 2.5496 -1.9904
H -2.5771 0.3621 -3.0943
H 0.0295 -1.6908 0.5310
H 1.6995 -2.2015 0.3973

Harmonic vibrations (cm^-1): 16, 28, 43, 65, 96, 97, 119, 146, 160, 182, 200, 206, 236, 253, 259, 267, 286, 298, 315, 342, 350, 382, 406, 424, 448, 474, 483, 500, 515, 523, 574, 594, 727, 742, 782, 818, 823, 824, 829, 856, 861, 874, 882, 903, 909, 946, 959, 968, 978, 995, 1018, 1026, 1032, 1041, 1047, 1074, 1078, 1094, 1100, 1108, 1123, 1131, 1136, 1141, 1155, 1170, 1170, 1193, 1198, 1225, 1234, 1242, 1254, 1259, 1267, 1290, 1295, 1301, 1309, 1318, 1325, 1328, 1344, 1353, 1355, 1372, 1373, 1381, 1382, 1388, 1389, 1395, 1397, 1398, 1405, 1406, 1410, 1418, 1422, 1423, 1479, 1484, 1488, 1488, 1490, 1494, 1496, 1497, 1500, 1502, 1506, 1510, 1515, 1516, 1655, 2984, 2988, 2997, 3003, 3009, 3011, 3014, 3016, 3018, 3020, 3023, 3024, 3027, 3028, 3030, 3043, 3048, 3050, 3057, 3057, 3059, 3066, 3068, 3070, 3075, 3081, 3084, 3086, 3088, 3490, 3539, 3577
Zero-point energy: 1250.1 kJ/mol
Entropy at 298.15 K (vibrations below 60 cm^-1 counted as 60): 596.7 J/(mol K)
Rotational constants (GHz): 0.630, 0.207, 0.182

C#CNC(=S)Nc1ccco1, C7H6N2OS

17
C#CNC(=S)Nc1ccco1
C 3.3207 -1.4935 -1.0744
C 3.0393 -0.5135 -0.4305
N 2.6480 0.5591 0.2770
C 1.3280 0.8933 0.5372
S 0.9823 2.2384 1.4246
N 0.4508 0.0236 -0.0013
C -0.9324 0.0654 0.0705
C -1.8692 0.8759 0.6229
C -3.1271 0.2742 0.2772
C -2.8504 -0.8333 -0.4446
O -1.4957 -0.9797 -0.5835
H 3.5944 -2.3501 -1.6374
H 3.3264 1.1913 0.6663
H 0.8245 -0.7585 -0.5223
H -1.6848 1.7660 1.1899
H -4.1056 0.6327 0.5406
H -3.4490 -1.5910 -0.9123

Harmonic vibrations (cm^-1): 43, 72, 101, 106, 178, 280, 307, 337, 402, 438, 460, 513, 552, 582, 605, 628, 657, 704, 730, 743, 811, 878, 885, 904, 1003, 1031, 1073, 1102, 1172, 1214, 1265, 1282, 1355, 1410, 1513, 1563, 1612, 1660, 2199, 3266, 3302, 3313, 3468, 3546, 3628
Zero-point energy: 316.4 kJ/mol
Entropy at 298.15 K (vibrations below 60 cm^-1 counted as 60): 424.1 J/(mol K)
Rotational constants (GHz): 1.532, 0.674, 0.468

C(=N/[C@]12CCCC[C@@H]1NCCC2)/c1ccncc1, C15H21N3

39
C(=N/[C@]12CCCC[C@@H]1NCCC2)/c1ccncc1
C -0.2259 0.2294 1.9146
N 0.6722 -0.0755 1.0717
C 0.4661 -0.2982 -0.3636
C 0.0791 -1.7668 -0.5798
C 1.1267 -2.7332 -0.0355
C 2.4933 -2.4586 -0.6578
C 2.9021 -1.0001 -0.4743
C 1.8401 -0.0694 -1.0318
N 2.2251 1.3226 -0.8689
C 1.3297 2.2220 -1.5824
C -0.0691 2.0937 -0.9989
C -0.5287 0.6408 -1.0571
C -1.6954 0.4521 1.7581
C -2.5898 -0.6053 1.6196
C -3.9490 -0.3303 1.5246
N -4.4639 0.9005 1.5620
C -3.6003 1.9070 1.7214
C -2.2265 1.7373 1.8363
H 0.1235 0.3579 2.9408
H -0.0310 -1.9218 -1.6574
H -0.8984 -1.9524 -0.1327
H 1.1930 -2.6255 1.0486
H 0.8193 -3.7598 -0.2414
H 3.2455 -3.1174 -0.2222
H 2.4503 -2.6899 -1.7267
H 3.0375 -0.7718 0.5827
H 3.8503 -0.8076 -0.9836
H 1.6945 -0.3143 -2.1010
H 3.1785 1.4494 -1.1817
H 1.2856 1.9907 -2.6596
H 1.6983 3.2419 -1.4757
H -0.0482 2.4416 0.0349
H -0.7643 2.7289 -1.5498
H -0.5720 0.3295 -2.1060
H -1.5347 0.5236 -0.6592
H -2.2407 -1.6277 1.5907
H -4.6595 -1.1390 1.4114
H -4.0305 2.8995 1.7606
H -1.5828 2.5959 1.9690

Harmonic vibrations (cm^-1): 26, 61, 75, 111, 137, 149, 172, 228, 249, 305, 309, 323, 369, 384, 391, 415, 425, 446, 472, 493, 534, 541, 579, 635, 674, 684, 709, 754, 781, 796, 807, 852, 863, 876, 889, 892, 899, 918, 930, 941, 957, 984, 1004, 1007, 1008, 1024, 1057, 1069, 1091, 1091, 1104, 1108, 1152, 1158, 1169, 1184, 1198, 1200, 1221, 1227, 1242, 1249, 1274, 1293, 1298, 1330, 1346, 1350, 1354, 1366, 1368, 1374, 1385, 1390, 1405, 1413, 1420, 1439, 1480, 1482, 1486, 1490, 1493, 1500, 1505, 1510, 1526, 1593, 1640, 1706, 2884, 2922, 3015, 3019, 3026, 3030, 3039, 3046, 3060, 3075, 3081, 3083, 3089, 3094, 3100, 3111, 3172, 3173, 3194, 3200, 3527
Zero-point energy: 901.7 kJ/mol
Entropy at 298.15 K (vibrations below 60 cm^-1 counted as 60): 507.3 J/(mol K)
Rotational constants (GHz): 0.784, 0.304, 0.250